# Calculated isomers of C11H20N2O3S (gas phase, 298.15 K, from a machine-learned potential, ±0.03 eV)

isomer,enthalpy above the lowest of these (eV)
CO[C@@H]1N(C(=O)O)N[C@@H]2CC[C@H](C)C[C@]12SC,0.000
CSc1c[nH]c(NO[C@@H](C)OC(C)C)c1CO,1.842